**Heats of reaction, calculated (isolated molecules, 298.15 K, ±3 kJ/mol)**

| reaction | reaction enthalpy (kJ/mol) |
| --- | --- |
| CC(=O)c1ccoc1 + O[N+](=O)[O-] (nitric acid) → CC(=O)c1coc([N+](=O)[O-])c1 + O (water) | -99 |
| CC(=O)c1cocc1C + NO (hydroxylamine) → CC(=NO)c1cocc1C + O (water) | -42 |
| CC(=O)c1cocc1S + CO (methanol) → COC(C)(O)c1cocc1S | -31 |
| CC(C)c1ccoc1 + O[N+](=O)[O-] (nitric acid) → CC(C)c1ccoc1[N+](=O)[O-] + O (water) | -111 |